## Enthalpies of homolysis, calculated (gas phase, 298.15 K, from a machine-learned potential, ±0.5 kcal/mol)

### CCC1CC(O)OC1=O

| bond | radicals formed | enthalpy of homolysis (kcal/mol) |
| --- | --- | --- |
| C-C | ethyl radical, [CH2]C + O=C1[CH]CC(O)O1 | 84.8 |
| C-C | methyl radical, [CH3] + [CH2]C1CC(O)OC1=O | 90.5 |
| C-H | CC[C]1CC(O)OC1=O + hydrogen atom, [H] | 91.7 |
| C-H | CCC1C[C](O)OC1=O + hydrogen atom, [H] | 97.6 |
| C-H | C[CH]C1CC(O)OC1=O + hydrogen atom, [H] | 99.4 |
| C-O | CCC1C[CH]OC1=O + hydroxyl radical, [OH] | 100.9 |
| C-H | CCC1[CH]C(O)OC1=O + hydrogen atom, [H] | 101.6 |
| C-H | [CH2]CC1CC(O)OC1=O + hydrogen atom, [H] | 101.8 |
| O-H | CCC1CC([O])OC1=O + hydrogen atom, [H] | 107.5 |

### CCC1CC(OC(C)=O)C(=O)O1

| bond | radicals formed | enthalpy of homolysis (kcal/mol) |
| --- | --- | --- |
| C-O | CCC1C[CH]C(=O)O1 + CC([O])=O | 81.4 |
| C-C | ethyl radical, [CH2]C + CC(=O)OC1C[CH]OC1=O | 90.0 |
| C-C | methyl radical, [CH3] + [CH2]C1CC(OC(C)=O)C(=O)O1 | 91.4 |
| C-H | CCC1C[C](OC(C)=O)C(=O)O1 + hydrogen atom, [H] | 93.3 |
| C-C | CCC1CC(O[C]=O)C(=O)O1 + methyl radical, [CH3] | 96.0 |
| C-H | CC[C]1CC(OC(C)=O)C(=O)O1 + hydrogen atom, [H] | 96.7 |
| C-H | [CH2]C(=O)OC1CC(CC)OC1=O + hydrogen atom, [H] | 98.6 |
| C-H | CCC1[CH]C(OC(C)=O)C(=O)O1 + hydrogen atom, [H] | 99.6 |
| C-O | CCC1CC([O])C(=O)O1 + acetyl radical, C[C]=O | 99.6 |
| C-H | C[CH]C1CC(OC(C)=O)C(=O)O1 + hydrogen atom, [H] | 99.9 |
| C-H | [CH2]CC1CC(OC(C)=O)C(=O)O1 + hydrogen atom, [H] | 102.0 |

### CCC1CC(OC(C)=O)OC1=O

| bond | radicals formed | enthalpy of homolysis (kcal/mol) |
| --- | --- | --- |
| C-C | ethyl radical, [CH2]C + CC(=O)OC1C[CH]C(=O)O1 | 85.2 |
| C-C | methyl radical, [CH3] + [CH2]C1CC(OC(C)=O)OC1=O | 90.6 |
| C-O | CCC1C[CH]OC1=O + CC([O])=O | 91.5 |
| C-H | CC[C]1CC(OC(C)=O)OC1=O + hydrogen atom, [H] | 92.0 |
| C-C | CCC1CC(O[C]=O)OC1=O + methyl radical, [CH3] | 94.4 |
| C-O | CCC1CC([O])OC1=O + acetyl radical, C[C]=O | 98.1 |
| C-H | C[CH]C1CC(OC(C)=O)OC1=O + hydrogen atom, [H] | 99.0 |
| C-H | [CH2]C(=O)OC1CC(CC)C(=O)O1 + hydrogen atom, [H] | 99.3 |
| C-H | CCC1C[C](OC(C)=O)OC1=O + hydrogen atom, [H] | 100.5 |
| C-H | CCC1[CH]C(OC(C)=O)OC1=O + hydrogen atom, [H] | 100.9 |
| C-H | [CH2]CC1CC(OC(C)=O)OC1=O + hydrogen atom, [H] | 101.5 |

### CCC1CC(S(C)(=O)=O)C(=O)O1

| bond | radicals formed | enthalpy of homolysis (kcal/mol) |
| --- | --- | --- |
| C-S | CCC1C[CH]C(=O)O1 + C[S](=O)=O | 66.2 |
| C-S | CCC1CC([S](=O)=O)C(=O)O1 + methyl radical, [CH3] | 74.8 |
| C-C | ethyl radical, [CH2]C + CS(=O)(=O)C1C[CH]OC1=O | 91.3 |
| C-C | methyl radical, [CH3] + [CH2]C1CC(S(C)(=O)=O)C(=O)O1 | 91.5 |
| C-H | CCC1C[C](S(C)(=O)=O)C(=O)O1 + hydrogen atom, [H] | 97.3 |
| C-H | CC[C]1CC(S(C)(=O)=O)C(=O)O1 + hydrogen atom, [H] | 97.8 |
| C-H | CCC1[CH]C(S(C)(=O)=O)C(=O)O1 + hydrogen atom, [H] | 99.0 |
| C-H | C[CH]C1CC(S(C)(=O)=O)C(=O)O1 + hydrogen atom, [H] | 99.8 |
| C-H | [CH2]CC1CC(S(C)(=O)=O)C(=O)O1 + hydrogen atom, [H] | 101.9 |
| C-H | [CH2]S(=O)(=O)C1CC(CC)OC1=O + hydrogen atom, [H] | 104.9 |

### CCC1CC(S(C)(=O)=O)OC1=O

| bond | radicals formed | enthalpy of homolysis (kcal/mol) |
| --- | --- | --- |
| C-S | CCC1C[CH]OC1=O + C[S](=O)=O | 69.1 |
| C-S | CCC1CC([S](=O)=O)OC1=O + methyl radical, [CH3] | 72.8 |
| C-C | ethyl radical, [CH2]C + CS(=O)(=O)C1C[CH]C(=O)O1 | 85.2 |
| C-C | methyl radical, [CH3] + [CH2]C1CC(S(C)(=O)=O)OC1=O | 90.7 |
| C-H | CC[C]1CC(S(C)(=O)=O)OC1=O + hydrogen atom, [H] | 91.5 |
| C-H | CCC1C[C](S(C)(=O)=O)OC1=O + hydrogen atom, [H] | 98.8 |
| C-H | CCC1[CH]C(S(C)(=O)=O)OC1=O + hydrogen atom, [H] | 99.1 |
| C-H | C[CH]C1CC(S(C)(=O)=O)OC1=O + hydrogen atom, [H] | 99.1 |
| C-H | [CH2]CC1CC(S(C)(=O)=O)OC1=O + hydrogen atom, [H] | 101.6 |
| C-H | [CH2]S(=O)(=O)C1CC(CC)C(=O)O1 + hydrogen atom, [H] | 104.9 |

### CCC1CC(S)OC1=O

| bond | radicals formed | enthalpy of homolysis (kcal/mol) |
| --- | --- | --- |
| C-S | CCC1C[CH]OC1=O + sulfanyl radical, [SH] | 73.0 |
| C-C | ethyl radical, [CH2]C + O=C1[CH]CC(S)O1 | 84.9 |
| S-H | CCC1CC([S])OC1=O + hydrogen atom, [H] | 88.5 |
| C-C | methyl radical, [CH3] + [CH2]C1CC(S)OC1=O | 90.6 |
| C-H | CC[C]1CC(S)OC1=O + hydrogen atom, [H] | 91.7 |
| C-H | CCC1C[C](S)OC1=O + hydrogen atom, [H] | 94.1 |
| C-H | C[CH]C1CC(S)OC1=O + hydrogen atom, [H] | 99.0 |
| C-H | CCC1[CH]C(S)OC1=O + hydrogen atom, [H] | 99.3 |
| C-H | [CH2]CC1CC(S)OC1=O + hydrogen atom, [H] | 101.6 |

### CCC1CC(SC)OC1=O

| bond | radicals formed | enthalpy of homolysis (kcal/mol) |
| --- | --- | --- |
| C-S | CCC1C[CH]OC1=O + C[S] | 72.5 |
| C-S | CCC1CC([S])OC1=O + methyl radical, [CH3] | 76.2 |
| C-C | ethyl radical, [CH2]C + CSC1C[CH]C(=O)O1 | 84.7 |
| C-C | methyl radical, [CH3] + [CH2]C1CC(SC)OC1=O | 90.5 |
| C-H | CC[C]1CC(SC)OC1=O + hydrogen atom, [H] | 91.5 |
| C-H | CCC1C[C](SC)OC1=O + hydrogen atom, [H] | 93.5 |
| C-H | [CH2]SC1CC(CC)C(=O)O1 + hydrogen atom, [H] | 95.9 |
| C-H | C[CH]C1CC(SC)OC1=O + hydrogen atom, [H] | 99.0 |
| C-H | CCC1[CH]C(SC)OC1=O + hydrogen atom, [H] | 99.2 |
| C-H | [CH2]CC1CC(SC)OC1=O + hydrogen atom, [H] | 101.5 |

### CCC1CC([N+](=O)[O-])C(=O)O1

| bond | radicals formed | enthalpy of homolysis (kcal/mol) |
| --- | --- | --- |
| C-N | CCC1C[CH]C(=O)O1 + O=[N+][O-] | 51.1 |
| C-C | ethyl radical, [CH2]C + O=C1O[CH]CC1[N+](=O)[O-] | 90.8 |
| C-C | methyl radical, [CH3] + [CH2]C1CC([N+](=O)[O-])C(=O)O1 | 91.9 |
| C-H | CCC1C[C]([N+](=O)[O-])C(=O)O1 + hydrogen atom, [H] | 96.8 |
| C-H | CC[C]1CC([N+](=O)[O-])C(=O)O1 + hydrogen atom, [H] | 97.2 |
| C-H | C[CH]C1CC([N+](=O)[O-])C(=O)O1 + hydrogen atom, [H] | 99.8 |
| C-H | CCC1[CH]C([N+](=O)[O-])C(=O)O1 + hydrogen atom, [H] | 99.9 |
| C-H | [CH2]CC1CC([N+](=O)[O-])C(=O)O1 + hydrogen atom, [H] | 101.9 |